# Vibrations (computed, gas phase, harmonic)

## CS(=O)(=O)NCC=O, C3H7NO3S

Vibrational wavenumbers, cm⁻¹: 41, 64, 175, 214, 230, 254, 334, 336, 434, 476, 531, 597, 687, 746, 787, 919, 959, 986, 997, 1099, 1176, 1186, 1262, 1322, 1365, 1390, 1408, 1446, 1464, 1470, 1493, 1785, 2975, 3025, 3065, 3067, 3170, 3184, 3515
Zero-point energy: 71.0 kcal/mol
Entropy at 298.15 K (vibrations below 60 cm^-1 counted as 60): 388.7 J/(mol K)
Rotational constants (GHz): 3.674, 1.041, 0.983

## CS(=O)(=O)NCCN, C3H10N2O2S

Vibrational wavenumbers, cm⁻¹: 44, 69, 140, 198, 234, 253, 293, 336, 360, 442, 478, 514, 566, 634, 751, 813, 862, 916, 983, 985, 1000, 1005, 1099, 1137, 1183, 1201, 1284, 1337, 1362, 1379, 1390, 1422, 1449, 1464, 1470, 1492, 1514, 1664, 3010, 3049, 3068, 3109, 3123, 3170, 3185, 3518, 3519, 3607
Zero-point energy: 94.5 kcal/mol
Entropy at 298.15 K (vibrations below 60 cm^-1 counted as 60): 397.8 J/(mol K)
Rotational constants (GHz): 3.407, 1.077, 1.027

## CS(=O)(=O)NCS, C2H7NO2S2

Vibrational wavenumbers, cm⁻¹: 47, 99, 210, 231, 266, 325, 344, 377, 465, 474, 543, 582, 701, 740, 794, 901, 984, 989, 1053, 1098, 1185, 1256, 1334, 1365, 1387, 1443, 1463, 1467, 1481, 2706, 3067, 3090, 3152, 3170, 3184, 3564
Zero-point energy: 65.1 kcal/mol
Entropy at 298.15 K (vibrations below 60 cm^-1 counted as 60): 378.2 J/(mol K)
Rotational constants (GHz): 3.868, 1.092, 1.056

## CSCNS(=O)(=O)CC(=O)O, C4H9NO4S2

Vibrational wavenumbers, cm⁻¹: 26, 47, 86, 107, 139, 148, 186, 196, 242, 310, 317, 365, 375, 470, 516, 522, 566, 600, 653, 700, 715, 753, 771, 842, 911, 925, 940, 986, 1025, 1099, 1137, 1206, 1218, 1261, 1284, 1323, 1363, 1397, 1408, 1446, 1460, 1476, 1480, 1502, 1801, 3046, 3076, 3078, 3138, 3151, 3156, 3157, 3557, 3757
Zero-point energy: 93.5 kcal/mol
Entropy at 298.15 K (vibrations below 60 cm^-1 counted as 60): 464.2 J/(mol K)
Rotational constants (GHz): 1.040, 0.736, 0.519